Bond dissociation enthalpy by substituent (computed, gas phase, 298.15 K, machine-learned potential, ±0.02 eV)

substituent,molecule,product,bond dissociation enthalpy (eV)
2-furyl,N#CCC(N)c1ccco1,[CH2]C#N + N[CH]c1ccco1,2.753
fluoromethyl,N#CCC(N)CF,[CH2]C#N + N[CH]CF,3.255
methoxymethyl,COCC(N)CC#N,COC[CH]N + [CH2]C#N,3.360
methyl,CC(N)CC#N,C[CH]N + [CH2]C#N,3.368
hydroxymethyl,N#CCC(N)CO,[CH2]C#N + N[CH]CO,3.406

substituent,molecule,product,bond dissociation enthalpy (eV)
formyl,C=CCCC(F)C=O,C=CCC[CH]C=O + [F],4.466
chloro,C=CCCC(F)Cl,C=CCC[CH]Cl + [F],4.876
H,C=CCCCF,[CH2]CCC=C + [F],4.920
isopropyl,C=CCCC(F)C(C)C,C=CCC[CH]C(C)C + [F],4.996
hydroxy,C=CCCC(O)F,C=CCC[CH]O + [F],5.133

substituent,molecule,product,bond dissociation enthalpy (eV)
H,COP(=O)(CC(C)O)OC,COP(=O)([CH]C(C)O)OC + [H],4.340
tert-butyl,COP(=O)(CC(O)CC(C)(C)C)OC,COP(=O)([CH]C(O)CC(C)(C)C)OC + [H],4.343
nitro,COP(=O)(CC(O)C[N+](=O)[O-])OC,COP(=O)([CH]C(O)C[N+](=O)[O-])OC + [H],4.368
cyano,COP(=O)(CC(O)CC#N)OC,COP(=O)([CH]C(O)CC#N)OC + [H],4.372
acetoxy,COP(=O)(CC(O)COC(C)=O)OC,COP(=O)([CH]C(O)COC(C)=O)OC + [H],4.376